**Computed electron affinities of radicals (gas phase, 298.15 K, machine-learned potential, ±2 kJ/mol)**

radical: anion, electron affinity (kJ/mol)
- [CH2]C(=O)OCC(=O)OC(C)Cc1ccccc1: [CH2-]C(=O)OCC(=O)OC(C)Cc1ccccc1, 209.1
- [O]CCc1ccncc1: [O-]CCc1ccncc1, 221.0
- [O]c1cccc(C=CCBr)c1: [O-]c1cccc(C=CCBr)c1, 249.5